# Tautomers (computed, isolated molecules, 298.15 K, machine-learned potential, ±0.018 eV)

tautomer A: tautomer B, ΔH (A to B) (eV), ΔG (A to B) (eV)
CC(C)(C)CSCC(=N)O: CC(C)(C)CSCC(N)=O, -0.524, -0.527
CC(C)(C)CSC=C(N)O: CC(C)(C)CSCC(N)=O, -0.771, -0.780
NC(=O)CC(O)=NCS: NC(=O)CC(=O)NCS, -0.570, -0.585
N=C(O)CC(=O)NCS: NC(=O)CC(=O)NCS, -0.548, -0.571
NC(O)=CC(=O)NCS: NC(=O)CC(=O)NCS, -0.336, -0.372
N=C(O)C=C(O)NCS: NC(=O)CC(=O)NCS, -1.068, -1.096
C=CC(F)OC(O)=CC#CC: C=CC(F)OC(=O)CC#CC, -0.740, -0.753
CSCCC(C)=C(O)O: CSCCC(C)C(=O)O, -0.970, -0.947